Calculated conformers (isolated molecules, atoms numbered as in the SMILES, hydrogens last, ±0.4 kJ/mol)

C=C/C=C(\C(=O)CC(C)=O)[C@H]1CO1:

conformer	shape	energy above the lowest (kJ/mol)
1	C1-C2-C3-C4 180°; C3-C4-C5-O6 -15°; C4-C5-C7-C8 97°; C5-C7-C8-C9 79°; C3-C4-C11-C12 -71°	0.0
2	C1-C2-C3-C4 -179°; C3-C4-C5-O6 -22°; C4-C5-C7-C8 -82°; C5-C7-C8-C9 -78°; C3-C4-C11-C12 -76°	0.6
3	C1-C2-C3-C4 -179°; C3-C4-C5-O6 -27°; C4-C5-C7-C8 -71°; C5-C7-C8-C9 -56°; C3-C4-C11-C12 -74°	1.4
4	C1-C2-C3-C4 -179°; C3-C4-C5-O6 -13°; C4-C5-C7-C8 -83°; C5-C7-C8-C9 -83°; C3-C4-C11-C12 49°	2.6
5	C1-C2-C3-C4 -174°; C3-C4-C5-O6 -142°; C4-C5-C7-C8 47°; C5-C7-C8-C9 -152°; C3-C4-C11-C12 -74°	9.8

C=C/C=C(/C(=O)CC(C)=O)c1ccc(N)cc1:

conformer	shape	energy above the lowest (kJ/mol)
1	C1-C2-C3-C4 -178°; C3-C4-C5-O6 11°; C4-C5-C7-C8 58°; C5-C7-C8-C9 -146°; C3-C4-C11-C12 -112°	0.0
2	C1-C2-C3-C4 -174°; C3-C4-C5-O6 -173°; C4-C5-C7-C8 -82°; C5-C7-C8-C9 -72°; C3-C4-C11-C12 51°	1.9
3	C1-C2-C3-C4 178°; C3-C4-C5-O6 -3°; C4-C5-C7-C8 111°; C5-C7-C8-C9 82°; C3-C4-C11-C12 -60°	3.5
4	C1-C2-C3-C4 179°; C3-C4-C5-O6 -11°; C4-C5-C7-C8 -171°; C5-C7-C8-C9 -76°; C3-C4-C11-C12 111°	6.0

C=C/C=C(/C(=O)CC)c1ccc(F)cc1:

conformer	shape	energy above the lowest (kJ/mol)
1	C1-C2-C3-C4 -180°; C3-C4-C5-O6 0°; C4-C5-C7-C8 180°; C3-C4-C9-C10 -89°	0.0
2	C1-C2-C3-C4 180°; C3-C4-C5-O6 -180°; C4-C5-C7-C8 180°; C3-C4-C9-C10 -90°	3.0
3	C1-C2-C3-C4 177°; C3-C4-C5-O6 -173°; C4-C5-C7-C8 78°; C3-C4-C9-C10 -56°	3.8
4	C1-C2-C3-C4 -179°; C3-C4-C5-O6 8°; C4-C5-C7-C8 -97°; C3-C4-C9-C10 -98°	5.6
5	C1-C2-C3-C4 -179°; C3-C4-C5-O6 180°; C4-C5-C7-C8 -81°; C3-C4-C9-C10 -93°	6.9

C=C/C=C(\C(=O)CC)c1ccncc1:

conformer	shape	energy above the lowest (kJ/mol)
1	C1-C2-C3-C4 -179°; C3-C4-C5-O6 -47°; C4-C5-C7-C8 179°; C3-C4-C9-C10 -40°	0.0
2	C1-C2-C3-C4 -180°; C3-C4-C5-O6 -43°; C4-C5-C7-C8 -63°; C3-C4-C9-C10 -41°	1.8
3	C1-C2-C3-C4 -179°; C3-C4-C5-O6 -104°; C4-C5-C7-C8 66°; C3-C4-C9-C10 -32°	5.6

C=C/C=C(/C(=O)CC=C)C(F)(F)F:

conformer	shape	energy above the lowest (kJ/mol)
1	C1-C2-C3-C4 180°; C3-C4-C5-O6 11°; C4-C5-C7-C8 164°; C5-C7-C8-C9 -128°; C3-C4-C10-F11 -14°	0.0
2	C1-C2-C3-C4 180°; C3-C4-C5-O6 -25°; C4-C5-C7-C8 -93°; C5-C7-C8-C9 117°; C3-C4-C10-F11 19°	1.2
3	C1-C2-C3-C4 180°; C3-C4-C5-O6 -26°; C4-C5-C7-C8 -76°; C5-C7-C8-C9 -108°; C3-C4-C10-F11 15°	2.5
4	C1-C2-C3-C4 180°; C3-C4-C5-O6 -19°; C4-C5-C7-C8 -81°; C5-C7-C8-C9 -20°; C3-C4-C10-F11 -112°	4.5

C=C/C=C(/C(=O)CC=C)C1CCC1:

conformer	shape	energy above the lowest (kJ/mol)
1	C1-C2-C3-C4 179°; C3-C4-C5-O6 162°; C4-C5-C7-C8 -168°; C5-C7-C8-C9 126°; C3-C4-C10-C11 31°	0.0
2	C1-C2-C3-C4 180°; C3-C4-C5-O6 158°; C4-C5-C7-C8 -65°; C5-C7-C8-C9 -110°; C3-C4-C10-C11 137°	0.3
3	C1-C2-C3-C4 180°; C3-C4-C5-O6 157°; C4-C5-C7-C8 -81°; C5-C7-C8-C9 116°; C3-C4-C10-C11 31°	1.5